Conformers (computed, gas phase, atoms numbered as in the SMILES, hydrogens last, ±0.1 kcal/mol):

CC(=O)N[C@@H]1CC[C@H](B(O)O)NC1

| conformer | shape | relative energy (kcal/mol) |
| --- | --- | --- |
| 1 | C1-C2-N4-C5 177°; C2-N4-C5-C6 -162°; C7-C8-B9-O10 -149°; C8-B9-O10-H24 0°; C8-B9-O11-H25 -2°; N4 on C5 axial; B9 on C8 equatorial; hydrogen bond O10-H···N12 2.20 Å | 0.00 |
| 2 | C1-C2-N4-C5 179°; C2-N4-C5-C6 -155°; C7-C8-B9-O10 31°; C8-B9-O10-H24 -3°; C8-B9-O11-H25 -177°; N4 on C5 equatorial; B9 on C8 axial | 1.82 |
| 3 | C1-C2-N4-C5 -179°; C2-N4-C5-C6 -159°; C7-C8-B9-O10 -88°; C8-B9-O10-H24 179°; C8-B9-O11-H25 -176°; N4 on C5 axial; B9 on C8 equatorial | 3.44 |
| 4 | C1-C2-N4-C5 -178°; C2-N4-C5-C6 -75°; C7-C8-B9-O10 131°; C8-B9-O10-H24 179°; C8-B9-O11-H25 7°; N4 on C5 axial; B9 on C8 equatorial | 3.95 |
| 5 | C1-C2-N4-C5 11°; C2-N4-C5-C6 -154°; C7-C8-B9-O10 85°; C8-B9-O10-H24 -176°; C8-B9-O11-H25 178°; N4 on C5 axial; B9 on C8 equatorial | 5.99 |

CS(=O)(=O)[C@@H]1CCC(=O)[C@@H](c2ccccc2)C1

| conformer | shape | relative energy (kcal/mol) |
| --- | --- | --- |
| 1 | C1-S2-C5-C6 -64°; C8-C10-C11-C12 138° | 0.00 |
| 2 | C1-S2-C5-C6 67°; C8-C10-C11-C12 137° | 0.19 |
| 3 | C1-S2-C5-C6 -172°; C8-C10-C11-C12 -44° | 0.54 |
| 4 | C1-S2-C5-C6 -167°; C8-C10-C11-C12 -127° | 0.71 |
| 5 | C1-S2-C5-C6 -68°; C8-C10-C11-C12 55° | 1.03 |